**Electron affinities of radicals (calculated, isolated molecules, 298.15 K, ±2 kJ/mol)**

| radical | anion | electron affinity (kJ/mol) |
| --- | --- | --- |
| CC(=O)[CH]C=CN[N+](=O)[O-] | CC(=O)[CH-]C=CN[N+](=O)[O-] | 227 |
| [CH2]C(=O)CC=CP(C)(C)=O | [CH2-]C(=O)CC=CP(C)(C)=O | 215 |
| CC(=O)[CH]C=CP(C)(C)=O | CC(=O)[CH-]C=CP(C)(C)=O | 236 |
| [CH2]C(=O)CC=Cc1ccccc1 | [CH2-]C(=O)CC=Cc1ccccc1 | 203 |
| CC(=O)[CH]C=Cc1ccccc1 | CC(=O)[CH-]C=Cc1ccccc1 | 192 |